Computed conformers (gas phase, atoms numbered as in the SMILES, hydrogens last, ±0.4 kJ/mol)

**O=C(Oc1ncccc1O)c1cccc(/C=N\O)n1**

conformer,shape,relative energy (kJ/mol)
1,O1-C2-O3-C4 9°; C2-O3-C4-N5 131°; C8-C9-O10-H23 -142°; O1-C2-C11-C12 -170°; C14-C15-C16-N17 180°; hydrogen bond O10-H···O1 1.81 Å; hydrogen bond O18-H···N19 1.76 Å,0.00
2,O1-C2-O3-C4 8°; C2-O3-C4-N5 130°; C8-C9-O10-H23 -141°; O1-C2-C11-C12 -1°; C14-C15-C16-N17 -180°; hydrogen bond O10-H···O1 1.82 Å; hydrogen bond O18-H···N19 1.76 Å,0.28
3,O1-C2-O3-C4 -8°; C2-O3-C4-N5 -130°; C8-C9-O10-H23 141°; O1-C2-C11-C12 2°; C14-C15-C16-N17 -2°; hydrogen bond O10-H···O1 1.80 Å,3.03
4,O1-C2-O3-C4 -8°; C2-O3-C4-N5 -131°; C8-C9-O10-H23 141°; O1-C2-C11-C12 168°; C14-C15-C16-N17 2°; hydrogen bond O10-H···O1 1.80 Å,3.20
5,O1-C2-O3-C4 -4°; C2-O3-C4-N5 -70°; C8-C9-O10-H23 -174°; O1-C2-C11-C12 6°; C14-C15-C16-N17 -5°,3.32

**C=CC[C@H](C=C)O/C=C\C=O**

conformer,shape,relative energy (kJ/mol)
1,C1-C2-C3-C4 119°; C2-C3-C4-C5 -174°; C3-C4-C5-C6 -113°; C3-C4-O7-C8 -160°; C4-O7-C8-C9 -175°,0.00
2,C1-C2-C3-C4 -117°; C2-C3-C4-C5 -64°; C3-C4-C5-C6 118°; C3-C4-O7-C8 -170°; C4-O7-C8-C9 177°,0.77
3,C1-C2-C3-C4 -121°; C2-C3-C4-C5 59°; C3-C4-C5-C6 120°; C3-C4-O7-C8 -169°; C4-O7-C8-C9 179°,1.26
4,C1-C2-C3-C4 116°; C2-C3-C4-C5 64°; C3-C4-C5-C6 -122°; C3-C4-O7-C8 -72°; C4-O7-C8-C9 159°,4.44
5,C1-C2-C3-C4 118°; C2-C3-C4-C5 -67°; C3-C4-C5-C6 -125°; C3-C4-O7-C8 -79°; C4-O7-C8-C9 167°,4.88

**COc1ccc(C=C=CCCO)cc1**

conformer,shape,relative energy (kJ/mol)
1,C1-O2-C3-C4 180°; C5-C6-C7-C8 -4°; C8-C9-C10-C11 5°; C9-C10-C11-O12 67°; C10-C11-O12-H26 -74°,0.00
2,C1-O2-C3-C4 0°; C5-C6-C7-C8 3°; C8-C9-C10-C11 -5°; C9-C10-C11-O12 -66°; C10-C11-O12-H26 76°,0.08
3,C1-O2-C3-C4 -1°; C5-C6-C7-C8 2°; C8-C9-C10-C11 106°; C9-C10-C11-O12 -60°; C10-C11-O12-H26 -55°,5.99
4,C1-O2-C3-C4 -1°; C5-C6-C7-C8 -180°; C8-C9-C10-C11 1°; C9-C10-C11-O12 -179°; C10-C11-O12-H26 -179°,7.04
5,C1-O2-C3-C4 0°; C5-C6-C7-C8 -6°; C8-C9-C10-C11 117°; C9-C10-C11-O12 61°; C10-C11-O12-H26 -178°,8.10

**C#CC[C@H](O)C(=O)CC(=C)C**

conformer,shape,relative energy (kJ/mol)
1,C2-C3-C4-O5 -162°; C3-C4-O5-H16 -114°; C3-C4-C6-O7 110°; C4-C6-C8-C9 -77°; C6-C8-C9-C10 110°; hydrogen bond O5-H···O7 1.96 Å,0.00
2,C2-C3-C4-O5 65°; C3-C4-O5-H16 -115°; C3-C4-C6-O7 117°; C4-C6-C8-C9 97°; C6-C8-C9-C10 -122°; hydrogen bond O5-H···O7 2.00 Å,0.61
3,C2-C3-C4-O5 71°; C3-C4-O5-H16 -124°; C3-C4-C6-O7 127°; C4-C6-C8-C9 -165°; C6-C8-C9-C10 -115°; hydrogen bond O5-H···O7 1.98 Å,1.47
4,C2-C3-C4-O5 -162°; C3-C4-O5-H16 -123°; C3-C4-C6-O7 119°; C4-C6-C8-C9 -168°; C6-C8-C9-C10 -114°; hydrogen bond O5-H···O7 1.95 Å,2.40
5,C2-C3-C4-O5 -160°; C3-C4-O5-H16 -118°; C3-C4-C6-O7 114°; C4-C6-C8-C9 -72°; C6-C8-C9-C10 -22°; hydrogen bond O5-H···O7 1.95 Å,3.40

**CSc1cn[nH]c1N(C(=O)C/C=N/O)/C(S)=N/O/C=N/O**

conformer,shape,relative energy (kJ/mol)
1,C1-S2-C3-C4 -98°; N6-C7-N8-C9 17°; C7-N8-C9-O10 1°; N8-C9-C11-C12 -91°; C9-C11-C12-N13 131°; hydrogen bond N6-H···O10 2.03 Å,0.00
2,C1-S2-C3-C4 -98°; N6-C7-N8-C9 14°; C7-N8-C9-O10 0°; N8-C9-C11-C12 172°; C9-C11-C12-N13 126°; hydrogen bond N6-H···O10 2.01 Å,1.48
3,C1-S2-C3-C4 102°; N6-C7-N8-C9 -21°; C7-N8-C9-O10 1°; N8-C9-C11-C12 -170°; C9-C11-C12-N13 124°; hydrogen bond N6-H···O10 2.06 Å,3.17
4,C1-S2-C3-C4 -63°; N6-C7-N8-C9 -28°; C7-N8-C9-O10 1°; N8-C9-C11-C12 -73°; C9-C11-C12-N13 -7°; hydrogen bond N6-H···O10 2.08 Å,8.97

**CSc1cn[nH]c1N(C(=O)C/C=N/O)/C(S)=N\O/C=N/O**

conformer,shape,relative energy (kJ/mol)
1,C1-S2-C3-C4 -98°; N6-C7-N8-C9 19°; C7-N8-C9-O10 5°; N8-C9-C11-C12 171°; C9-C11-C12-N13 -124°; hydrogen bond N6-H···O10 2.06 Å,0.00
2,C1-S2-C3-C4 -69°; N6-C7-N8-C9 -21°; C7-N8-C9-O10 0°; N8-C9-C11-C12 -166°; C9-C11-C12-N13 124°; hydrogen bond N6-H···O10 2.03 Å,1.62
3,C1-S2-C3-C4 -71°; N6-C7-N8-C9 -17°; C7-N8-C9-O10 2°; N8-C9-C11-C12 -171°; C9-C11-C12-N13 -128°; hydrogen bond N6-H···O10 2.01 Å,3.92
4,C1-S2-C3-C4 -71°; N6-C7-N8-C9 -19°; C7-N8-C9-O10 0°; N8-C9-C11-C12 -171°; C9-C11-C12-N13 124°; hydrogen bond N6-H···O10 2.02 Å,7.24